Bond dissociation enthalpy by substituent, computed (isolated molecules, 298.15 K, ±0.5 kcal/mol):

substituent: molecule | product | bond dissociation enthalpy (kcal/mol)
H: CC(C)(C)Cc1ccccc1 | CC(C)(C)Cc1[c]cccc1 + [H] | 112.3
acetyl: CC(=O)c1cccc(CC(C)(C)C)c1 | CC(=O)c1cc[c]c(CC(C)(C)C)c1 + [H] | 112.5
carboxymethyl: CC(C)(C)Cc1cccc(CC(=O)O)c1 | CC(C)(C)Cc1[c]ccc(CC(=O)O)c1 + [H] | 112.7
4-fluorophenyl: CC(C)(C)Cc1cccc(-c2ccc(F)cc2)c1 | CC(C)(C)Cc1[c]ccc(-c2ccc(F)cc2)c1 + [H] | 112.7
diazomethyl: CC(C)(C)Cc1cccc(C=[N+]=[N-])c1 | CC(C)(C)Cc1[c]ccc(C=[N+]=[N-])c1 + [H] | 113.0
nitrooxy: CC(C)(C)Cc1cccc(O[N+](=O)[O-])c1 | CC(C)(C)Cc1[c]ccc(O[N+](=O)[O-])c1 + [H] | 113.1
sulfooxy: CC(C)(C)Cc1cccc(OS(=O)(=O)O)c1 | CC(C)(C)Cc1[c]ccc(OS(=O)(=O)O)c1 + [H] | 113.3
methoxy: COc1cccc(CC(C)(C)C)c1 | COc1cc[c]c(CC(C)(C)C)c1 + [H] | 113.4

tert-butyl: CC(C)(C)N1CC(O)CC1=O | CC(C)(C)N1[CH]C(O)CC1=O + [H] | 91.9
methyl: CN1CC(O)CC1=O | CN1[CH]C(O)CC1=O + [H] | 92.3
benzyl: O=C1CC(O)CN1Cc1ccccc1 | O=C1CC(O)[CH]N1Cc1ccccc1 + [H] | 92.6
cyclopropyl: O=C1CC(O)CN1C1CC1 | O=C1CC(O)[CH]N1C1CC1 + [H] | 92.7
hydroxy: O=C1CC(O)CN1O | O=C1CC(O)[CH]N1O + [H] | 93.2
amino: NN1CC(O)CC1=O | NN1[CH]C(O)CC1=O + [H] | 93.3
hydroxymethyl: O=C1CC(O)CN1CO | O=C1CC(O)[CH]N1CO + [H] | 93.8
cyano: N#CN1CC(O)CC1=O | N#CN1[CH]C(O)CC1=O + [H] | 95.6